# Effects of one substituent (computed, gas phase, 298.15 K, from a machine-learned potential, ±0.6 kcal/mol)

## Addition of methanol to the carbonyl group with CO

{"substituent": "silyl", "molecule": "CC(C[SiH3])CC=O", "product": "COC(O)CC(C)C[SiH3]", "reaction_enthalpy_kcal_per_mol": -11.0}
{"substituent": "isopropyl", "molecule": "CC(C)CC(C)CC=O", "product": "COC(O)CC(C)CC(C)C", "reaction_enthalpy_kcal_per_mol": -11.6}
{"substituent": "cyano", "molecule": "CC(CC#N)CC=O", "product": "COC(O)CC(C)CC#N", "reaction_enthalpy_kcal_per_mol": -11.0}
{"substituent": "hydroxymethyl", "molecule": "CC(CC=O)CCO", "product": "COC(O)CC(C)CCO", "reaction_enthalpy_kcal_per_mol": -8.8}
{"substituent": "methylsulfonyl", "molecule": "CC(CC=O)CS(C)(=O)=O", "product": "COC(O)CC(C)CS(C)(=O)=O", "reaction_enthalpy_kcal_per_mol": -12.1}

## Bond dissociation enthalpy

{"substituent": "acetyl", "molecule": "CC(=O)c1cccc(CCCO)c1", "product": "CC(=O)c1cccc([CH]CCO)c1 + [H]", "bond_dissociation_enthalpy_kcal_per_mol": 89.0}
{"substituent": "H", "molecule": "OCCCc1ccccc1", "product": "OCC[CH]c1ccccc1 + [H]", "bond_dissociation_enthalpy_kcal_per_mol": 88.1}
{"substituent": "formyl", "molecule": "O=Cc1cccc(CCCO)c1", "product": "O=Cc1cccc([CH]CCO)c1 + [H]", "bond_dissociation_enthalpy_kcal_per_mol": 89.1}
{"substituent": "hydroxy", "molecule": "OCCCc1cccc(O)c1", "product": "OCC[CH]c1cccc(O)c1 + [H]", "bond_dissociation_enthalpy_kcal_per_mol": 87.9}
{"substituent": "dimethylamino", "molecule": "CN(C)c1cccc(CCCO)c1", "product": "CN(C)c1cccc([CH]CCO)c1 + [H]", "bond_dissociation_enthalpy_kcal_per_mol": 88.7}

{"substituent": "2-oxopropyl", "molecule": "CC(=O)CCN(C=O)C[Si](C)(C)C", "product": "CC(=O)CC[N]C[Si](C)(C)C + [CH]=O", "bond_dissociation_enthalpy_kcal_per_mol": 89.4}
{"substituent": "methoxy", "molecule": "COCN(C=O)C[Si](C)(C)C", "product": "COC[N]C[Si](C)(C)C + [CH]=O", "bond_dissociation_enthalpy_kcal_per_mol": 91.5}
{"substituent": "trifluoromethyl", "molecule": "C[Si](C)(C)CN(C=O)CC(F)(F)F", "product": "C[Si](C)(C)C[N]CC(F)(F)F + [CH]=O", "bond_dissociation_enthalpy_kcal_per_mol": 89.1}
{"substituent": "fluoro", "molecule": "C[Si](C)(C)CN(C=O)CF", "product": "C[Si](C)(C)C[N]CF + [CH]=O", "bond_dissociation_enthalpy_kcal_per_mol": 91.6}
{"substituent": "H", "molecule": "CN(C=O)C[Si](C)(C)C", "product": "C[N]C[Si](C)(C)C + [CH]=O", "bond_dissociation_enthalpy_kcal_per_mol": 90.9}